# Conformers of C#CN[C@H]1CCN[C@@H](C(=O)OC)C1 (computed, gas phase, atoms numbered as in the SMILES, hydrogens last, ±0.004 eV)

conformer,shape,relative energy (eV)
1,C2-N3-C4-C5 173°; N7-C8-C9-O10 -22°; C8-C9-O11-C12 177°; N3 on C4 equatorial; C9 on C8 equatorial,0.000
2,C2-N3-C4-C5 173°; N7-C8-C9-O10 -24°; C8-C9-O11-C12 176°; N3 on C4 equatorial; C9 on C8 equatorial,0.009
3,C2-N3-C4-C5 63°; N7-C8-C9-O10 134°; C8-C9-O11-C12 -180°; N3 on C4 equatorial; C9 on C8 equatorial,0.016
4,C2-N3-C4-C5 65°; N7-C8-C9-O10 32°; C8-C9-O11-C12 -176°; N3 on C4 equatorial; C9 on C8 equatorial,0.017
5,C2-N3-C4-C5 170°; N7-C8-C9-O10 134°; C8-C9-O11-C12 -180°; N3 on C4 equatorial; C9 on C8 equatorial,0.022